## Vibrations of O=[N+]([O-])[C@@H](O)[C@@H](O)Cc1cccs1, C7H9NO4S, calculated (isolated molecules, harmonic)

Vibrational wavenumbers, cm⁻¹: 24, 43, 71, 83, 124, 179, 237, 281, 298, 325, 340, 417, 456, 463, 506, 562, 578, 613, 634, 702, 713, 745, 764, 800, 845, 857, 870, 898, 921, 995, 1064, 1095, 1097, 1112, 1161, 1163, 1210, 1263, 1283, 1313, 1329, 1354, 1375, 1402, 1408, 1442, 1459, 1484, 1496, 1583, 1611, 3045, 3077, 3100, 3156, 3214, 3228, 3257, 3736, 3755
Zero-point energy: 103.8 kcal/mol
Entropy at 298.15 K (vibrations below 60 cm^-1 counted as 60): 463.0 J/(mol K)
Rotational constants (GHz): 1.290, 0.468, 0.405